Conformers (calculated, isolated molecules, atoms numbered as in the SMILES, hydrogens last, ±0.004 eV)

**O=C(Cc1nn[nH]c1OC(F)(F)F)c1nsnc1Cl**

{"conformer": "1", "shape": "O1-C2-C3-C4 6°; C2-C3-C4-N5 116°; N7-C8-O9-C10 98°; C8-O9-C10-F11 -179°; O1-C2-C14-N15 173°", "relative_energy_ev": 0.000}
{"conformer": "2", "shape": "O1-C2-C3-C4 0°; C2-C3-C4-N5 128°; N7-C8-O9-C10 113°; C8-O9-C10-F11 65°; O1-C2-C14-N15 175°", "relative_energy_ev": 0.001}
{"conformer": "3", "shape": "O1-C2-C3-C4 4°; C2-C3-C4-N5 117°; N7-C8-O9-C10 -54°; C8-O9-C10-F11 67°; O1-C2-C14-N15 172°", "relative_energy_ev": 0.022}
{"conformer": "4", "shape": "O1-C2-C3-C4 127°; C2-C3-C4-N5 -30°; N7-C8-O9-C10 93°; C8-O9-C10-F11 64°; O1-C2-C14-N15 157°", "relative_energy_ev": 0.026}
{"conformer": "5", "shape": "O1-C2-C3-C4 121°; C2-C3-C4-N5 151°; N7-C8-O9-C10 92°; C8-O9-C10-F11 57°; O1-C2-C14-N15 155°", "relative_energy_ev": 0.028}

**O=C(Cc1nn[nH]n1)c1cnnnc1**

{"conformer": "1", "shape": "O1-C2-C3-C4 122°; C2-C3-C4-N5 118°; O1-C2-C9-C10 -11°", "relative_energy_ev": 0.000}
{"conformer": "2", "shape": "O1-C2-C3-C4 -123°; C2-C3-C4-N5 -127°; O1-C2-C9-C10 -168°", "relative_energy_ev": 0.000}
{"conformer": "3", "shape": "O1-C2-C3-C4 -125°; C2-C3-C4-N5 52°; O1-C2-C9-C10 14°", "relative_energy_ev": 0.011}
{"conformer": "4", "shape": "O1-C2-C3-C4 2°; C2-C3-C4-N5 89°; O1-C2-C9-C10 -2°", "relative_energy_ev": 0.018}

**O=C(Cc1nnc(CCCC2CCCC2)s1)c1nnc(F)s1**

{"conformer": "1", "shape": "O1-C2-C3-C4 115°; C2-C3-C4-N5 -25°; N6-C7-C8-C9 -123°; C7-C8-C9-C10 62°; C8-C9-C10-C11 180°", "relative_energy_ev": 0.000}
{"conformer": "2", "shape": "O1-C2-C3-C4 113°; C2-C3-C4-N5 -22°; N6-C7-C8-C9 -120°; C7-C8-C9-C10 62°; C8-C9-C10-C11 -178°", "relative_energy_ev": 0.006}
{"conformer": "3", "shape": "O1-C2-C3-C4 0°; C2-C3-C4-N5 -109°; N6-C7-C8-C9 119°; C7-C8-C9-C10 -62°; C8-C9-C10-C11 179°", "relative_energy_ev": 0.007}
{"conformer": "4", "shape": "O1-C2-C3-C4 5°; C2-C3-C4-N5 103°; N6-C7-C8-C9 -119°; C7-C8-C9-C10 78°; C8-C9-C10-C11 -69°", "relative_energy_ev": 0.009}
{"conformer": "5", "shape": "O1-C2-C3-C4 3°; C2-C3-C4-N5 109°; N6-C7-C8-C9 117°; C7-C8-C9-C10 -61°; C8-C9-C10-C11 179°", "relative_energy_ev": 0.011}

**O=C(Cc1nnc(F)o1)[C@@H]1CCc2ccccc2C1**

{"conformer": "1", "shape": "O1-C2-C3-C4 -11°; C2-C3-C4-N5 -103°; O1-C2-C10-C11 88°", "relative_energy_ev": 0.000}
{"conformer": "2", "shape": "O1-C2-C3-C4 -8°; C2-C3-C4-N5 111°; O1-C2-C10-C11 -22°", "relative_energy_ev": 0.017}
{"conformer": "3", "shape": "O1-C2-C3-C4 126°; C2-C3-C4-N5 112°; O1-C2-C10-C11 91°", "relative_energy_ev": 0.018}
{"conformer": "4", "shape": "O1-C2-C3-C4 113°; C2-C3-C4-N5 102°; O1-C2-C10-C11 95°", "relative_energy_ev": 0.019}

**O=C(Cc1nnc[nH]1)[C@@H]1C[C@@H](O)NCC[C@@H]1C(F)(F)F**

{"conformer": "1", "shape": "O1-C2-C3-C4 -39°; C2-C3-C4-N5 -139°; O1-C2-C9-C10 105°; C10-C11-O12-H29 173°; C15-C16-C17-F18 49°; hydrogen bond N8-H···O1 2.24 Å", "relative_energy_ev": 0.000}
{"conformer": "2", "shape": "O1-C2-C3-C4 8°; C2-C3-C4-N5 171°; O1-C2-C9-C10 57°; C10-C11-O12-H29 161°; C15-C16-C17-F18 -179°; hydrogen bond N8-H···O1 2.08 Å", "relative_energy_ev": 0.001}
{"conformer": "3", "shape": "O1-C2-C3-C4 39°; C2-C3-C4-N5 144°; O1-C2-C9-C10 118°; C10-C11-O12-H29 169°; C15-C16-C17-F18 49°; hydrogen bond N8-H···O1 2.19 Å", "relative_energy_ev": 0.016}
{"conformer": "4", "shape": "O1-C2-C3-C4 102°; C2-C3-C4-N5 114°; O1-C2-C9-C10 103°; C10-C11-O12-H29 60°; C15-C16-C17-F18 170°", "relative_energy_ev": 0.044}
{"conformer": "5", "shape": "O1-C2-C3-C4 121°; C2-C3-C4-N5 107°; O1-C2-C9-C10 80°; C10-C11-O12-H29 160°; C15-C16-C17-F18 -180°", "relative_energy_ev": 0.056}

**O=C(Cc1nnc[nH]1)[C@@H]1C[C@H](O)NCC[C@H]1C(F)(F)F**

{"conformer": "1", "shape": "O1-C2-C3-C4 30°; C2-C3-C4-N5 150°; O1-C2-C9-C10 134°; C10-C11-O12-H29 172°; C15-C16-C17-F18 -59°; hydrogen bond N8-H···O1 2.13 Å", "relative_energy_ev": 0.000}
{"conformer": "2", "shape": "O1-C2-C3-C4 -20°; C2-C3-C4-N5 -155°; O1-C2-C9-C10 89°; C10-C11-O12-H29 -76°; C15-C16-C17-F18 175°; hydrogen bond N8-H···O1 2.15 Å; hydrogen bond O12-H···O1 2.16 Å", "relative_energy_ev": 0.024}
{"conformer": "3", "shape": "O1-C2-C3-C4 -97°; C2-C3-C4-N5 -98°; O1-C2-C9-C10 63°; C10-C11-O12-H29 12°; C15-C16-C17-F18 179°; hydrogen bond O12-H···O1 1.87 Å", "relative_energy_ev": 0.040}
{"conformer": "4", "shape": "O1-C2-C3-C4 118°; C2-C3-C4-N5 111°; O1-C2-C9-C10 134°; C10-C11-O12-H29 177°; C15-C16-C17-F18 -55°", "relative_energy_ev": 0.041}
{"conformer": "5", "shape": "O1-C2-C3-C4 172°; C2-C3-C4-N5 95°; O1-C2-C9-C10 69°; C10-C11-O12-H29 13°; C15-C16-C17-F18 177°; hydrogen bond O12-H···O1 1.88 Å", "relative_energy_ev": 0.047}